Reaction thermochemistry (computed, isolated molecules, 298.15 K, ±0.02 to 0.05 eV)

reaction: type, reaction enthalpy (eV), Gibbs energy of reaction (eV), log10 K
- COc1ccc(CC(O)C(O)[N+](=O)[O-])cc1 ⇌ COc1ccc(C=CC(O)[N+](=O)[O-])cc1 + O: loss of water, 0.453, -0.074, 1.3
- COc1ccc(CC(O)C(O)[N+](=O)[O-])cc1 + ClCl ⇌ COc1ccc(CC(O)C(O)[N+](=O)[O-])cc1Cl + Cl: chlorination of the aromatic ring, -1.173, -1.144, 19.3
- COc1ccc(CC(O)C(O)[N+](=O)[O-])cc1 ⇌ COc1ccc(CC(O)C(=O)[N+](=O)[O-])cc1 + [H][H]: loss of hydrogen from the alcohol, 1.051, 0.649, -11.0
- COc1ccc(CC(O)C(O)[N+](=O)[O-])cc1 + ClCl ⇌ COc1ccc(CC(O)C(O)[N+](=O)[O-])c(Cl)c1 + Cl: chlorination of the aromatic ring, -1.292, -1.255, 21.2
- COc1ccc(CC(O)C(O)[N+](=O)[O-])cc1 ⇌ COc1ccc(CC(O)=C[N+](=O)[O-])cc1 + O: loss of water, 0.132, -0.347, 5.9
- COc1ccc(CC(O)C(O)[N+](=O)[O-])cc1 + ClCl ⇌ COc1ccc(CC(O)(Cl)C(O)[N+](=O)[O-])cc1 + Cl: chlorination of a saturated carbon, -1.379, -1.320, 22.3
- COc1ccc(CC(O)C(O)[N+](=O)[O-])cc1 ⇌ COc1ccc(CC(=O)C(O)[N+](=O)[O-])cc1 + [H][H]: loss of hydrogen from the alcohol, 0.816, 0.426, -7.2
- COc1ccc(CC(O)C(O)[N+](=O)[O-])cc1 + O[N+](=O)[O-] ⇌ COc1ccc(CC(O)C(O)[N+](=O)[O-])c([N+](=O)[O-])c1 + O: nitration of the aromatic ring with nitric acid, -1.221, -1.138, 19.2
- CP(C)C(O)C(O)CC(F)(F)F + ClCl ⇌ CP(CCl)C(O)C(O)CC(F)(F)F + Cl: chlorination of a saturated carbon, -1.066, -1.041, 17.6
- CP(C)C(O)C(O)CC(F)(F)F ⇌ CP(C)C(=O)C(O)CC(F)(F)F + [H][H]: loss of hydrogen from the alcohol, 0.729, 0.333, -5.6
- CP(C)C(O)C(O)CC(F)(F)F ⇌ CP(C)C=C(O)CC(F)(F)F + O: loss of water, 0.103, -0.412, 7.0
- CP(C)C(O)C(O)CC(F)(F)F ⇌ CP(C)C(O)=CCC(F)(F)F + O: loss of water, 0.299, -0.237, 4.0
- CP(C)C(O)C(O)CC(F)(F)F + C ⇌ CC(O)CC(F)(F)F + CP(C)CO: exchange of groups with methane, 0.306, 0.171, -2.9
- CP(C)C(O)C(O)CC(F)(F)F + C ⇌ CCC(O)C(O)P(C)C + FC(F)F: exchange of groups with methane, 0.400, 0.299, -5.1
- CP(C)C(O)C(O)CC(F)(F)F ⇌ CP(C)C(O)C(=O)CC(F)(F)F + [H][H]: loss of hydrogen from the alcohol, 0.684, 0.293, -5.0
- CP(C)C(O)C(O)CC(F)(F)F + ClCl ⇌ CP(C)C(O)C(O)(Cl)CC(F)(F)F + Cl: chlorination of a saturated carbon, -1.254, -1.188, 20.1
- CP(C)C(O)C(O)C[SiH3] + ClCl ⇌ CP(C)C(O)C(O)C([SiH3])Cl + Cl: chlorination of a saturated carbon, -1.222, -1.169, 19.8
- CP(C)C(O)C(O)C[SiH3] + C ⇌ CC(O)C(O)P(C)C + C[SiH3]: exchange of groups with methane, 0.000, -0.054, 0.9
- CP(C)C(O)C(O)C[SiH3] ⇌ CP(C)C(O)=CC[SiH3] + O: loss of water, 0.249, -0.256, 4.3
- CP(C)C(O)C(O)C[SiH3] ⇌ CP(C)C(O)C=C[SiH3] + O: loss of water, 0.470, -0.033, 0.6
- CP(C)C(O)C(O)C[SiH3] ⇌ CP(C)C(O)C(=O)C[SiH3] + [H][H]: loss of hydrogen from the alcohol, 0.418, 0.042, -0.7
- CP(C)C(O)C(O)C[SiH3] ⇌ CP(C)C(=O)C(O)C[SiH3] + [H][H]: loss of hydrogen from the alcohol, 0.649, 0.270, -4.6
- CP(C)C(O)C(O)C[SiH3] + ClCl ⇌ CP(C)C(O)C(O)(Cl)C[SiH3] + Cl: chlorination of a saturated carbon, -1.546, -1.478, 25.0
- CP(C)C(O)C(O)C[SiH3] + C ⇌ CC(O)C[SiH3] + CP(C)CO: exchange of groups with methane, 0.319, 0.200, -3.4
- CP(C)CC(O)C(O)S(C)(=O)=O ⇌ CP(C)CC(=O)C(O)S(C)(=O)=O + [H][H]: loss of hydrogen from the alcohol, 0.679, 0.268, -4.5
- CP(C)CC(O)C(O)S(C)(=O)=O + ClCl ⇌ CP(C)CC(O)(Cl)C(O)S(C)(=O)=O + Cl: chlorination of a saturated carbon, -1.298, -1.250, 21.1
- CP(C)CC(O)C(O)S(C)(=O)=O + ClCl ⇌ CP(C)CC(O)C(O)S(=O)(=O)CCl + Cl: chlorination of a saturated carbon, -1.021, -1.003, 16.9
- CP(C)CC(O)C(O)S(C)(=O)=O ⇌ CP(C)CC(O)C(=O)S(C)(=O)=O + [H][H]: loss of hydrogen from the alcohol, 1.062, 0.639, -10.8
- CP(C)CC(O)C(O)S(C)(=O)=O ⇌ CP(C)CC(O)=CS(C)(=O)=O + O: loss of water, 0.053, -0.447, 7.6
- CP(C)CC(O)C(O)S(C)(=O)=O + C ⇌ CC(O)C(O)S(C)(=O)=O + CP(C)C: exchange of groups with methane, 0.024, -0.069, 1.2
- CP(C)CC(O)C(O)S(C)(=O)=O ⇌ CP(C)CC=C(O)S(C)(=O)=O + O: loss of water, 0.422, -0.110, 1.9
- CP(C)CC(O)C(O)S(C)(=O)=O + C ⇌ CC(O)S(C)(=O)=O + CP(C)CCO: exchange of groups with methane, 0.330, 0.173, -2.9
- CP(C)CC(O)C(O)c1ccc(Cl)cc1 + ClCl ⇌ CP(C)CC(O)(Cl)C(O)c1ccc(Cl)cc1 + Cl: chlorination of a saturated carbon, -1.488, -1.437, 24.3
- CP(C)CC(O)C(O)c1ccc(Cl)cc1 + ClCl ⇌ CP(CCl)CC(O)C(O)c1ccc(Cl)cc1 + Cl: chlorination of a saturated carbon, -1.150, -1.112, 18.8
- CP(C)CC(O)C(O)c1ccc(Cl)cc1 ⇌ CP(C)CC=C(O)c1ccc(Cl)cc1 + O: loss of water, 0.234, -0.274, 4.6
- CP(C)CC(O)C(O)c1ccc(Cl)cc1 + ClCl ⇌ CP(C)CC(O)C(O)c1ccc(Cl)c(Cl)c1 + Cl: chlorination of the aromatic ring, -1.186, -1.148, 19.4
- CP(C)CC(O)C(O)c1ccc(Cl)cc1 + O[N+](=O)[O-] ⇌ CP(C)CC(O)C(O)c1ccc(Cl)c([N+](=O)[O-])c1 + O: nitration of the aromatic ring with nitric acid, -1.028, -0.952, 16.1
- CP(C)CC(O)C(O)c1ccc(Cl)cc1 + C ⇌ CP(C)CC(O)CO + Cc1ccc(Cl)cc1: exchange of groups with methane, 0.287, 0.118, -2.0
- CP(C)CC(O)C(O)c1ccc(Cl)cc1 + O[N+](=O)[O-] ⇌ CP(C)CC(O)C(O)c1ccc(Cl)cc1[N+](=O)[O-] + O: nitration of the aromatic ring with nitric acid, -1.135, -1.049, 17.7
- CP(C)CC(O)C(O)c1ccc(Cl)cc1 + ClCl ⇌ CP(C)CC(O)C(O)c1ccc(Cl)cc1Cl + Cl: chlorination of the aromatic ring, -1.228, -1.196, 20.2
- CS(=O)(=O)C(O)C(O)CCl ⇌ CS(=O)(=O)C(O)C(=O)CCl + [H][H]: loss of hydrogen from the alcohol, 0.958, 0.557, -9.4
- CS(=O)(=O)C(O)C(O)CCl ⇌ CS(=O)(=O)C(O)=CCCl + O: loss of water, 0.562, 0.029, -0.5
- CS(=O)(=O)C(O)C(O)CCl ⇌ CS(=O)(=O)C(=O)C(O)CCl + [H][H]: loss of hydrogen from the alcohol, 1.148, 0.726, -12.3
- CS(=O)(=O)C(O)C(O)CCl + C ⇌ CCCl + CS(=O)(=O)C(O)CO: exchange of groups with methane, 0.228, 0.127, -2.2
- CS(=O)(=O)C(O)C(O)CCl + O ⇌ CS(=O)(=O)C(O)C(O)CO + Cl: exchange of chlorine for hydroxyl, 0.237, 0.245, -4.1
- CS(=O)(=O)C(O)C(O)CCl ⇌ CS(=O)(=O)C(O)C=CCl + O: loss of water, 0.623, 0.099, -1.7
- CS(=O)(=O)C(O)C(O)CCl + ClCl ⇌ CS(=O)(=O)C(O)(Cl)C(O)CCl + Cl: chlorination of a saturated carbon, -1.144, -1.106, 18.7
- CS(=O)(=O)C(O)C(O)CCl + C ⇌ CC(O)CCl + CS(=O)(=O)CO: exchange of groups with methane, 0.306, 0.177, -3.0
- CS(=O)(=O)CC(O)C(O)C#N + ClCl ⇌ CS(=O)(=O)CC(O)C(O)(Cl)C#N + Cl: chlorination of a saturated carbon, -1.171, -1.128, 19.1
- CS(=O)(=O)CC(O)C(O)C#N ⇌ CS(=O)(=O)CC(=O)C(O)C#N + [H][H]: loss of hydrogen from the alcohol, 0.905, 0.534, -9.0
- CS(=O)(=O)CC(O)C(O)C#N + C ⇌ CC(O)CS(C)(=O)=O + N#CCO: exchange of groups with methane, 0.280, 0.169, -2.8
- CS(=O)(=O)CC(O)C(O)C#N ⇌ CS(=O)(=O)CC(O)=CC#N + O: loss of water, -0.019, -0.506, 8.6
- CS(=O)(=O)CC(O)C(O)C#N + C ⇌ CC(O)C#N + CS(=O)(=O)CCO: exchange of groups with methane, 0.288, 0.172, -2.9
- CS(=O)(=O)CC(O)C(O)C#N + O ⇌ CS(=O)(=O)CC(O)C(O)C(N)=O: addition of water to the C≡N bond, -1.150, -0.626, 10.6
- CS(=O)(=O)CC(O)C(O)C#N + ClCl ⇌ N#CC(O)C(O)CS(=O)(=O)CCl + Cl: chlorination of a saturated carbon, -0.951, -0.925, 15.6
- CS(=O)(=O)CC(O)C(O)C#N ⇌ CS(=O)(=O)CC(O)C(=O)C#N + [H][H]: loss of hydrogen from the alcohol, 1.035, 0.664, -11.2
- CS(=O)(=O)CC(O)C(O)OC(F)(F)F ⇌ CS(=O)(=O)CC(=O)C(O)OC(F)(F)F + [H][H]: loss of hydrogen from the alcohol, 0.891, 0.486, -8.2
- CS(=O)(=O)CC(O)C(O)OC(F)(F)F ⇌ CS(=O)(=O)CC(O)=COC(F)(F)F + O: loss of water, 0.589, 0.088, -1.5
- CS(=O)(=O)CC(O)C(O)OC(F)(F)F ⇌ CS(=O)(=O)CC(O)C(=O)OC(F)(F)F + [H][H]: loss of hydrogen from the alcohol, 0.528, 0.152, -2.6
- CS(=O)(=O)CC(O)C(O)OC(F)(F)F + C ⇌ CC(O)OC(F)(F)F + CS(=O)(=O)CCO: exchange of groups with methane, 0.179, 0.046, -0.8
- CS(=O)(=O)CC(O)C(O)OC(F)(F)F + ClCl ⇌ CS(=O)(=O)CC(O)C(O)(Cl)OC(F)(F)F + Cl: chlorination of a saturated carbon, -1.157, -1.130, 19.1
- CS(=O)(=O)CC(O)C(O)OC(F)(F)F ⇌ CS(=O)(=O)C=CC(O)OC(F)(F)F + O: loss of water, 0.710, 0.182, -3.1
- CS(=O)(=O)CC(O)C(O)OC(F)(F)F + C ⇌ CC(O)C(O)OC(F)(F)F + CS(C)(=O)=O: exchange of groups with methane, 0.064, -0.054, 0.9
- CS(=O)(=O)CC(O)C(O)OC(F)(F)F + ClCl ⇌ CS(=O)(=O)C(Cl)C(O)C(O)OC(F)(F)F + Cl: chlorination of a saturated carbon, -0.978, -0.956, 16.2
- CS(=O)(=O)CC(O)CO + ClCl ⇌ O=S(=O)(CCl)CC(O)CO + Cl: chlorination of a saturated carbon, -0.982, -0.964, 16.3
- CS(=O)(=O)CC(O)CO ⇌ C=C(O)CS(C)(=O)=O + O: loss of water, 0.223, -0.270, 4.6
- CS(=O)(=O)CC(O)CO + C ⇌ CC(O)CO + CS(C)(=O)=O: exchange of groups with methane, 0.197, 0.085, -1.4
- CS(=O)(=O)CC(O)CO ⇌ CS(=O)(=O)CC(=O)CO + [H][H]: loss of hydrogen from the alcohol, 0.748, 0.358, -6.1
- CS(=O)(=O)CC(O)CO ⇌ CS(=O)(=O)C=CCO + O: loss of water, 0.690, 0.160, -2.7
- CS(=O)(=O)CC(O)CO + ClCl ⇌ CS(=O)(=O)C(Cl)C(O)CO + Cl: chlorination of a saturated carbon, -1.029, -0.989, 16.7
- CS(=O)(=O)CC(O)CO + C ⇌ CCS(C)(=O)=O + OCCO: exchange of groups with methane, 0.356, 0.216, -3.7
- CS(=O)(=O)CC(O)CO ⇌ CS(=O)(=O)CC(O)C=O + [H][H]: loss of hydrogen from the alcohol, 0.875, 0.475, -8.0
- CS(=O)C(O)C(O)Cc1ccc(C(F)(F)F)cc1 ⇌ CS(=O)C(O)C=Cc1ccc(C(F)(F)F)cc1 + O: loss of water, 0.521, -0.012, 0.2
- CS(=O)C(O)C(O)Cc1ccc(C(F)(F)F)cc1 + O[N+](=O)[O-] ⇌ CS(=O)C(O)C(O)Cc1ccc(C(F)(F)F)cc1[N+](=O)[O-] + O: nitration of the aromatic ring with nitric acid, -1.011, -0.936, 15.8
- CS(=O)C(O)C(O)Cc1ccc(C(F)(F)F)cc1 + ClCl ⇌ CS(=O)C(O)C(O)Cc1ccc(C(F)(F)F)c(Cl)c1 + Cl: chlorination of the aromatic ring, -1.049, -1.010, 17.1
- CS(=O)C(O)C(O)Cc1ccc(C(F)(F)F)cc1 + O[N+](=O)[O-] ⇌ CS(=O)C(O)C(O)Cc1ccc(C(F)(F)F)c([N+](=O)[O-])c1 + O: nitration of the aromatic ring with nitric acid, -0.883, -0.799, 13.5
- CS(=O)C(O)C(O)Cc1ccc(C(F)(F)F)cc1 + C ⇌ CC(O)C(O)S(C)=O + Cc1ccc(C(F)(F)F)cc1: exchange of groups with methane, 0.138, -0.025, 0.4
- CS(=O)C(O)C(O)Cc1ccc(C(F)(F)F)cc1 ⇌ CS(=O)C(=O)C(O)Cc1ccc(C(F)(F)F)cc1 + [H][H]: loss of hydrogen from the alcohol, 0.971, 0.564, -9.5
- CS(=O)C(O)C(O)Cc1ccc(C(F)(F)F)cc1 + ClCl ⇌ CS(=O)C(O)(Cl)C(O)Cc1ccc(C(F)(F)F)cc1 + Cl: chlorination of a saturated carbon, -1.307, -1.273, 21.5
- CS(=O)C(O)C(O)Cc1ccc(C(F)(F)F)cc1 + ClCl ⇌ CS(=O)C(O)C(O)(Cl)Cc1ccc(C(F)(F)F)cc1 + Cl: chlorination of a saturated carbon, -1.352, -1.285, 21.7
- CSC(O)C(O)CCl ⇌ C=C(O)C(O)SC + Cl: loss of hydrogen chloride, 0.475, 0.023, -0.4
- CSC(O)C(O)CCl ⇌ CSC(O)C(=O)CCl + [H][H]: loss of hydrogen from the alcohol, 0.791, 0.409, -6.9
- CSC(O)C(O)CCl + ClCl ⇌ CSC(O)C(O)C(Cl)Cl + Cl: chlorination of a saturated carbon, -1.147, -1.112, 18.8
- CSC(O)C(O)CCl ⇌ CSC=C(O)CCl + O: loss of water, 0.265, -0.234, 4.0
- CSC(O)C(O)CCl + O ⇌ CSC(O)C(O)CO + Cl: exchange of chlorine for hydroxyl, 0.189, 0.240, -4.1
- CSC(O)C(O)CCl + C ⇌ CCl + CSC(O)C(C)O: exchange of groups with methane, 0.136, 0.084, -1.4
- CSC(O)C(O)CCl ⇌ CSC(=O)C(O)CCl + [H][H]: loss of hydrogen from the alcohol, 0.376, 0.010, -0.2
- CSC(O)C(O)CCl + OO ⇌ CS(=O)C(O)C(O)CCl + O: oxidation of the sulfur atom with hydrogen peroxide, -2.340, -2.227, 37.6
- CSCC(O)C(O)C(F)(F)F ⇌ CSCC(O)=CC(F)(F)F + O: loss of water, 0.305, -0.205, 3.5
- CSCC(O)C(O)C(F)(F)F + C ⇌ CC(F)(F)F + CSCC(O)CO: exchange of groups with methane, 0.017, -0.065, 1.1
- CSCC(O)C(O)C(F)(F)F ⇌ CSCC(O)C(=O)C(F)(F)F + [H][H]: loss of hydrogen from the alcohol, 1.156, 0.766, -13.0
- CSCC(O)C(O)C(F)(F)F ⇌ CSCC(=O)C(O)C(F)(F)F + [H][H]: loss of hydrogen from the alcohol, 0.763, 0.376, -6.4
- CSCC(O)C(O)C(F)(F)F + ClCl ⇌ OC(CSCCl)C(O)C(F)(F)F + Cl: chlorination of a saturated carbon, -1.092, -1.043, 17.6
- CSCC(O)C(O)C(F)(F)F ⇌ CSC=CC(O)C(F)(F)F + O: loss of water, 0.532, 0.013, -0.2
- CSCC(O)C(O)C(F)(F)F + ClCl ⇌ CSC(Cl)C(O)C(O)C(F)(F)F + Cl: chlorination of a saturated carbon, -1.179, -1.153, 19.5
- CSCC(O)C(O)C(F)(F)F + OO ⇌ CS(=O)CC(O)C(O)C(F)(F)F + O: oxidation of the sulfur atom with hydrogen peroxide, -2.317, -2.220, 37.5